Computed bond dissociation enthalpy by substituent (gas phase, 298.15 K, from a machine-learned potential, ±0.02 eV)

substituent	molecule	product	bond dissociation enthalpy (eV)
dimethylamino	CN(C)CN(C)C(=O)CC(F)(F)F	[CH2]N(CN(C)C)C(=O)CC(F)(F)F + [H]	4.094
acetamido	CC(=O)NCN(C)C(=O)CC(F)(F)F	[CH2]N(CNC(C)=O)C(=O)CC(F)(F)F + [H]	4.059
methoxy	COCN(C)C(=O)CC(F)(F)F	[CH2]N(COC)C(=O)CC(F)(F)F + [H]	4.060
cyclopropyl	CN(CC1CC1)C(=O)CC(F)(F)F	[CH2]N(CC1CC1)C(=O)CC(F)(F)F + [H]	3.997
methylsulfonyl	CN(CS(C)(=O)=O)C(=O)CC(F)(F)F	[CH2]N(CS(C)(=O)=O)C(=O)CC(F)(F)F + [H]	4.126
fluoro	CN(CF)C(=O)CC(F)(F)F	[CH2]N(CF)C(=O)CC(F)(F)F + [H]	4.144
hydroxymethyl	CN(CCO)C(=O)CC(F)(F)F	[CH2]N(CCO)C(=O)CC(F)(F)F + [H]	4.051
amino	CN(CN)C(=O)CC(F)(F)F	[CH2]N(CN)C(=O)CC(F)(F)F + [H]	4.006
nitro	CN(C[N+](=O)[O-])C(=O)CC(F)(F)F	[CH2]N(C[N+](=O)[O-])C(=O)CC(F)(F)F + [H]	4.162
hydroxy	CN(CO)C(=O)CC(F)(F)F	[CH2]N(CO)C(=O)CC(F)(F)F + [H]	4.056
benzyl	CN(CCc1ccccc1)C(=O)CC(F)(F)F	[CH2]N(CCc1ccccc1)C(=O)CC(F)(F)F + [H]	4.068
vinyl	C=CCN(C)C(=O)CC(F)(F)F	[CH2]N(CC=C)C(=O)CC(F)(F)F + [H]	4.085
phenyl	CN(Cc1ccccc1)C(=O)CC(F)(F)F	[CH2]N(Cc1ccccc1)C(=O)CC(F)(F)F + [H]	4.047
carboxy	CN(CC(=O)O)C(=O)CC(F)(F)F	[CH2]N(CC(=O)O)C(=O)CC(F)(F)F + [H]	4.096
methoxycarbonyl	COC(=O)CN(C)C(=O)CC(F)(F)F	[CH2]N(CC(=O)OC)C(=O)CC(F)(F)F + [H]	4.116
bromo	CN(CBr)C(=O)CC(F)(F)F	[CH2]N(CBr)C(=O)CC(F)(F)F + [H]	4.188
aminomethyl	CN(CCN)C(=O)CC(F)(F)F	[CH2]N(CCN)C(=O)CC(F)(F)F + [H]	4.024
acetoxy	CC(=O)OCN(C)C(=O)CC(F)(F)F	[CH2]N(COC(C)=O)C(=O)CC(F)(F)F + [H]	4.095
H	CN(C)C(=O)CC(F)(F)F	[CH2]N(C)C(=O)CC(F)(F)F + [H]	4.030
carbamoyl	CN(CC(N)=O)C(=O)CC(F)(F)F	[CH2]N(CC(N)=O)C(=O)CC(F)(F)F + [H]	4.078
trifluoromethyl	CN(CC(F)(F)F)C(=O)CC(F)(F)F	[CH2]N(CC(F)(F)F)C(=O)CC(F)(F)F + [H]	4.092
chloro	CN(CCl)C(=O)CC(F)(F)F	[CH2]N(CCl)C(=O)CC(F)(F)F + [H]	4.149
methylthio	CSCN(C)C(=O)CC(F)(F)F	[CH2]N(CSC)C(=O)CC(F)(F)F + [H]	4.081
acetyl	CC(=O)CN(C)C(=O)CC(F)(F)F	[CH2]N(CC(C)=O)C(=O)CC(F)(F)F + [H]	4.076
ethyl	CCCN(C)C(=O)CC(F)(F)F	[CH2]N(CCC)C(=O)CC(F)(F)F + [H]	4.014
methyl	CCN(C)C(=O)CC(F)(F)F	[CH2]N(CC)C(=O)CC(F)(F)F + [H]	4.012
ethynyl	C#CCN(C)C(=O)CC(F)(F)F	C#CCN([CH2])C(=O)CC(F)(F)F + [H]	4.069
formyl	CN(CC=O)C(=O)CC(F)(F)F	[CH2]N(CC=O)C(=O)CC(F)(F)F + [H]	4.087
cyano	CN(CC#N)C(=O)CC(F)(F)F	[CH2]N(CC#N)C(=O)CC(F)(F)F + [H]	4.099
tert-butyl	CN(CC(C)(C)C)C(=O)CC(F)(F)F	[CH2]N(CC(C)(C)C)C(=O)CC(F)(F)F + [H]	4.011
mercapto	CN(CS)C(=O)CC(F)(F)F	[CH2]N(CS)C(=O)CC(F)(F)F + [H]	4.090
isopropyl	CC(C)CN(C)C(=O)CC(F)(F)F	[CH2]N(CC(C)C)C(=O)CC(F)(F)F + [H]	4.016

substituent	molecule	product	bond dissociation enthalpy (eV)
phenoxy	C=CCCC(N)Oc1ccccc1	[CH2]CC=C + N[CH]Oc1ccccc1	3.830
2-furyl	C=CCCC(N)c1ccco1	[CH2]CC=C + N[CH]c1ccco1	3.042
cyano	C=CCCC(N)C#N	[CH2]CC=C + N#C[CH]N	3.266
ethyl	C=CCCC(N)CC	[CH2]CC=C + CC[CH]N	3.603
4-fluorophenyl	C=CCCC(N)c1ccc(F)cc1	[CH2]CC=C + N[CH]c1ccc(F)cc1	3.124
H	C=CCCCN	[CH2]CC=C + [CH2]N	3.565
methylthio	C=CCCC(N)SC	[CH2]CC=C + CS[CH]N	3.516
2-thienyl	C=CCCC(N)c1cccs1	[CH2]CC=C + N[CH]c1cccs1	3.043

substituent	molecule	product	bond dissociation enthalpy (eV)
ethyl	CCCSCS	CCCS[CH]S + [H]	3.900
fluoro	FCSCS	FCS[CH]S + [H]	3.959
chloro	SCSCCl	S[CH]SCCl + [H]	3.979
2-oxopropyl	CC(=O)CCSCS	CC(=O)CCS[CH]S + [H]	3.913
methoxy	COCSCS	COCS[CH]S + [H]	3.875
cyclopropyl	SCSCC1CC1	S[CH]SCC1CC1 + [H]	3.958
carboxy	O=C(O)CSCS	O=C(O)CS[CH]S + [H]	3.930
hydroxymethyl	OCCSCS	OCCS[CH]S + [H]	3.925
vinyl	C=CCSCS	C=CCS[CH]S + [H]	3.998
dimethylamino	CN(C)CSCS	CN(C)CS[CH]S + [H]	3.883
phenyl	SCSCc1ccccc1	S[CH]SCc1ccccc1 + [H]	3.962
H	CSCS	CS[CH]S + [H]	3.913
acetoxy	CC(=O)OCSCS	CC(=O)OCS[CH]S + [H]	3.959
methoxycarbonyl	COC(=O)CSCS	COC(=O)CS[CH]S + [H]	3.925
cyano	N#CCSCS	N#CCS[CH]S + [H]	3.987
methylsulfonyl	CS(=O)(=O)CSCS	CS(=O)(=O)CS[CH]S + [H]	3.980
4-pyridyl	SCSCc1ccncc1	S[CH]SCc1ccncc1 + [H]	3.975
benzyl	SCSCCc1ccccc1	S[CH]SCCc1ccccc1 + [H]	3.939
hydroxy	OCSCS	OCS[CH]S + [H]	3.872
carbamoyl	NC(=O)CSCS	NC(=O)CS[CH]S + [H]	3.908
methyl	CCSCS	CCS[CH]S + [H]	3.912
nitro	O=[N+]([O-])CSCS	O=[N+]([O-])CS[CH]S + [H]	3.985
tert-butyl	CC(C)(C)CSCS	CC(C)(C)CS[CH]S + [H]	3.898
acetamido	CC(=O)NCSCS	CC(=O)NCS[CH]S + [H]	3.920
bromo	SCSCBr	S[CH]SCBr + [H]	3.990
trifluoromethyl	FC(F)(F)CSCS	FC(F)(F)CS[CH]S + [H]	3.985
acetyl	CC(=O)CSCS	CC(=O)CS[CH]S + [H]	4.006
mercapto	SCSCS	S[CH]SCS + [H]	3.966
ethynyl	C#CCSCS	C#CCS[CH]S + [H]	3.952
aminomethyl	NCCSCS	NCCS[CH]S + [H]	3.921
isopropyl	CC(C)CSCS	CC(C)CS[CH]S + [H]	3.899
methylthio	CSCSCS	CSCS[CH]S + [H]	3.928
amino	NCSCS	NCS[CH]S + [H]	3.874
formyl	O=CCSCS	O=CCS[CH]S + [H]	3.926